## Calculated conformers of O=S(=O)(N[C@H]1CCOC1)c1cncc2cnccc12 (isolated molecules, atoms numbered as in the SMILES, hydrogens last, machine-learned potential, ±0.004 eV)

conformer,shape,ΔE (eV)
1,O1-S2-N4-C5 162°; S2-N4-C5-C6 161°; O1-S2-C10-C11 -135°,0.000
2,O1-S2-N4-C5 -29°; S2-N4-C5-C6 79°; O1-S2-C10-C11 2°,0.000
3,O1-S2-N4-C5 -48°; S2-N4-C5-C6 151°; O1-S2-C10-C11 -152°,0.036
4,O1-S2-N4-C5 -153°; S2-N4-C5-C6 -172°; O1-S2-C10-C11 129°,0.048
5,O1-S2-N4-C5 -19°; S2-N4-C5-C6 180°; O1-S2-C10-C11 -3°,0.049